Computed interaction energies (gas phase, molecules kept rigid in the shapes that they have in contact, zero with the same shapes far apart, ±0.4 kJ/mol):

C=C/C=C/[SiH3] and Clc1ccccc1, Si···C

| distance (Å) | interaction energy (kJ/mol) |
| --- | --- |
| 3.39 | -10.1 |
| 3.59 | -17.7 |
| 3.79 | -19.5 |
| 3.99 | -18.5 |
| 4.19 | -16.3 |
| 4.49 | -12.7 |
| 4.79 | -9.4 |
| 5.29 | -5.6 |
| 5.79 | -3.3 |
| 6.79 | -1.4 |
| 7.79 | -0.6 |
| 9.79 | -0.2 |

Brc1ccon1 and CCl, Br···Cl

| distance (Å) | interaction energy (kJ/mol) |
| --- | --- |
| 3.69 | -11.2 |
| 3.89 | -15.0 |
| 4.09 | -16.0 |
| 4.29 | -15.4 |
| 4.49 | -14.1 |
| 4.79 | -11.6 |
| 5.09 | -9.3 |
| 5.59 | -6.4 |
| 6.09 | -4.4 |
| 7.09 | -2.3 |
| 8.09 | -1.4 |
| 10.09 | -0.6 |

S/C=C/CBr and c1cc[nH]c1, Br···N

| distance (Å) | interaction energy (kJ/mol) |
| --- | --- |
| 3.13 | -21.5 |
| 3.33 | -31.1 |
| 3.53 | -33.3 |
| 3.73 | -31.9 |
| 3.93 | -28.9 |
| 4.23 | -23.7 |
| 4.53 | -18.8 |
| 5.03 | -12.4 |
| 5.53 | -8.1 |
| 6.53 | -3.3 |
| 7.53 | -1.4 |
| 9.53 | -0.4 |